Electron affinities of radicals, calculated (isolated molecules, 298.15 K, ±0.5 kcal/mol)

| radical | anion | electron affinity (kcal/mol) |
| --- | --- | --- |
| [O]Cc1ccc(CO)o1 | [O-]Cc1ccc(CO)o1 | 53.2 |